Computed conformers (gas phase, atoms numbered as in the SMILES, hydrogens last, ±0.1 kcal/mol)

**C[C@@]12C[C@@H](N)CCC[C@]1(C(N)=O)[C@H](C#N)[C@@H](F)O2**

| conformer | shape | ΔE (kcal/mol) |
| --- | --- | --- |
| 1 | C3-C4-N5-H25 177°; C8-C9-C10-N11 53°; C9-C10-N11-H33 -6° | 0.00 |
| 2 | C3-C4-N5-H25 59°; C8-C9-C10-N11 -81°; C9-C10-N11-H33 10° | 0.13 |
| 3 | C3-C4-N5-H25 -57°; C8-C9-C10-N11 -95°; C9-C10-N11-H33 15° | 0.14 |
| 4 | C3-C4-N5-H25 71°; C8-C9-C10-N11 53°; C9-C10-N11-H33 -6° | 0.75 |
| 5 | C3-C4-N5-H25 -177°; C8-C9-C10-N11 87°; C9-C10-N11-H33 -174°; hydrogen bond N11-H···N5 1.89 Å | 0.77 |

**CC(C)(c1cccc(CN)n1)N1CN[C@@]2(C)C[C@@H](O)C[C@@H]2C1**

| conformer | shape | ΔE (kcal/mol) |
| --- | --- | --- |
| 1 | C1-C2-C4-C5 -162°; C7-C8-C9-N10 -130°; C8-C9-N10-H34 63°; C1-C2-N12-C13 56°; C17-C18-O19-H45 -175°; C2 on N12 equatorial; C16 on C15 axial; C17 on C15 equatorial; C20 on C21 equatorial | 0.00 |
| 2 | C1-C2-C4-C5 -77°; C7-C8-C9-N10 130°; C8-C9-N10-H34 53°; C1-C2-N12-C13 -49°; C17-C18-O19-H45 57°; C2 on N12 equatorial; C16 on C15 axial; C17 on C15 equatorial; C20 on C21 equatorial | 0.87 |
| 3 | C1-C2-C4-C5 124°; C7-C8-C9-N10 126°; C8-C9-N10-H34 -61°; C1-C2-N12-C13 167°; C17-C18-O19-H45 -60°; C2 on N12 equatorial; C16 on C15 axial; C17 on C15 equatorial; C20 on C21 equatorial | 1.24 |
| 4 | C1-C2-C4-C5 125°; C7-C8-C9-N10 136°; C8-C9-N10-H34 53°; C1-C2-N12-C13 166°; C17-C18-O19-H45 -59°; C2 on N12 equatorial; C16 on C15 axial; C17 on C15 equatorial; C20 on C21 equatorial | 1.29 |
| 5 | C1-C2-C4-C5 10°; C7-C8-C9-N10 137°; C8-C9-N10-H34 -63°; C1-C2-N12-C13 -75°; C17-C18-O19-H45 58°; C2 on N12 equatorial; C16 on C15 axial; C17 on C15 equatorial; C20 on C21 equatorial | 1.75 |

**CC(C)(c1cccc(CN)n1)N1CN[C@@]2(C)C[C@@H](O)C[C@H]2C1**

| conformer | shape | ΔE (kcal/mol) |
| --- | --- | --- |
| 1 | C1-C2-C4-C5 -160°; C7-C8-C9-N10 -130°; C8-C9-N10-H34 -53°; C1-C2-N12-C13 55°; C17-C18-O19-H45 176°; C2 on N12 equatorial; C16 on C15 axial; C17 on C15 equatorial; C20 on C21 axial; hydrogen bond N14-H···O19 2.18 Å | 0.00 |
| 2 | C1-C2-C4-C5 131°; C7-C8-C9-N10 18°; C8-C9-N10-H34 71°; C1-C2-N12-C13 170°; C17-C18-O19-H45 -64°; C2 on N12 equatorial; C16 on C15 axial; C17 on C15 equatorial; C20 on C21 axial; hydrogen bond N14-H···O19 2.21 Å | 1.90 |
| 3 | C1-C2-C4-C5 126°; C7-C8-C9-N10 -141°; C8-C9-N10-H34 -165°; C1-C2-N12-C13 168°; C17-C18-O19-H45 62°; C2 on N12 equatorial; C16 on C15 axial; C17 on C15 equatorial; C20 on C21 axial | 4.65 |
| 4 | C1-C2-C4-C5 -161°; C7-C8-C9-N10 124°; C8-C9-N10-H34 -62°; C1-C2-N12-C13 -75°; C17-C18-O19-H45 -178° | 5.98 |
| 5 | C1-C2-C4-C5 -156°; C7-C8-C9-N10 -127°; C8-C9-N10-H34 62°; C1-C2-N12-C13 -75°; C17-C18-O19-H45 -179° | 6.02 |

**CC(C)(c1cccc(CN)n1)N1CN[C@@]2(C)C[C@H](O)C[C@@H]2C1**

| conformer | shape | ΔE (kcal/mol) |
| --- | --- | --- |
| 1 | C1-C2-C4-C5 -165°; C7-C8-C9-N10 125°; C8-C9-N10-H34 53°; C1-C2-N12-C13 56°; C17-C18-O19-H45 68°; C2 on N12 equatorial; C16 on C15 axial; C17 on C15 equatorial; C20 on C21 equatorial | 0.00 |
| 2 | C1-C2-C4-C5 -78°; C7-C8-C9-N10 -130°; C8-C9-N10-H34 -52°; C1-C2-N12-C13 -49°; C17-C18-O19-H45 68°; C2 on N12 equatorial; C16 on C15 axial; C17 on C15 equatorial; C20 on C21 equatorial | 0.69 |
| 3 | C1-C2-C4-C5 -74°; C7-C8-C9-N10 130°; C8-C9-N10-H34 53°; C1-C2-N12-C13 -51°; C17-C18-O19-H45 -61°; C2 on N12 equatorial; C16 on C15 axial; C17 on C15 equatorial; C20 on C21 equatorial | 1.38 |
| 4 | C1-C2-C4-C5 120°; C7-C8-C9-N10 -141°; C8-C9-N10-H34 -47°; C1-C2-N12-C13 167°; C17-C18-O19-H45 67°; C2 on N12 equatorial; C16 on C15 axial; C17 on C15 equatorial; C20 on C21 equatorial | 1.92 |
| 5 | C1-C2-C4-C5 -8°; C7-C8-C9-N10 -21°; C8-C9-N10-H34 -73°; C1-C2-N12-C13 -155°; C17-C18-O19-H45 -61°; C2 on N12 equatorial; C16 on C15 axial; C17 on C15 equatorial; C20 on C21 equatorial | 2.79 |

**CC(C)(c1cccc(CN)n1)N1CN[C@@]2(C)C[C@H](O)C[C@H]2C1**

| conformer | shape | ΔE (kcal/mol) |
| --- | --- | --- |
| 1 | C1-C2-C4-C5 -154°; C7-C8-C9-N10 121°; C8-C9-N10-H34 53°; C1-C2-N12-C13 55°; C17-C18-O19-H45 175°; C2 on N12 equatorial; C16 on C15 axial; C17 on C15 equatorial; C20 on C21 axial | 0.00 |
| 2 | C1-C2-C4-C5 -73°; C7-C8-C9-N10 -127°; C8-C9-N10-H34 62°; C1-C2-N12-C13 -52°; C17-C18-O19-H45 177°; C2 on N12 equatorial; C16 on C15 axial; C17 on C15 equatorial; C20 on C21 axial | 0.50 |
| 3 | C1-C2-C4-C5 -151°; C7-C8-C9-N10 -17°; C8-C9-N10-H34 -72°; C1-C2-N12-C13 54°; C17-C18-O19-H45 174°; C2 on N12 equatorial; C16 on C15 axial; C17 on C15 equatorial; C20 on C21 axial | 0.52 |
| 4 | C1-C2-C4-C5 -12°; C7-C8-C9-N10 -139°; C8-C9-N10-H34 -52°; C1-C2-N12-C13 -159°; C17-C18-O19-H45 -60°; C2 on N12 equatorial; C16 on C15 axial; C17 on C15 equatorial; C20 on C21 axial | 2.68 |
| 5 | C1-C2-C4-C5 158°; C7-C8-C9-N10 129°; C8-C9-N10-H34 52°; C1-C2-N12-C13 -57°; C17-C18-O19-H45 180° | 3.02 |

**C[C@@]12C[C@@H](OC(F)(F)F)N[C@@]1(NCF)[C@H](CCO)S[C@@H](C(=O)O)O2**

| conformer | shape | ΔE (kcal/mol) |
| --- | --- | --- |
| 1 | C3-C4-O5-C6 -99°; C4-O5-C6-F7 177°; N10-C11-N12-C13 24°; C11-N12-C13-F14 -73°; C11-C15-C16-C17 175° | 0.00 |
| 2 | C3-C4-O5-C6 -149°; C4-O5-C6-F7 65°; N10-C11-N12-C13 14°; C11-N12-C13-F14 -78°; C11-C15-C16-C17 73°; C1 on C2 axial; C3 on C2 equatorial; N10 on C11 equatorial; N12 on C11 axial; C16 on C15 equatorial; C21 on C20 axial; hydrogen bond O18-H···N10 1.95 Å | 0.37 |
| 3 | C3-C4-O5-C6 -98°; C4-O5-C6-F7 176°; N10-C11-N12-C13 -66°; C11-N12-C13-F14 61°; C11-C15-C16-C17 -177°; hydrogen bond O23-H···O24 1.91 Å | 2.92 |
| 4 | C3-C4-O5-C6 -135°; C4-O5-C6-F7 -177°; N10-C11-N12-C13 18°; C11-N12-C13-F14 -77°; C11-C15-C16-C17 171°; hydrogen bond O23-H···O24 1.90 Å | 3.07 |
| 5 | C3-C4-O5-C6 -103°; C4-O5-C6-F7 176°; N10-C11-N12-C13 172°; C11-N12-C13-F14 -80°; C11-C15-C16-C17 60°; hydrogen bond N10-H···O18 2.22 Å; hydrogen bond O23-H···O24 2.01 Å | 5.15 |